Vibrations of CC(=O)N[C@H]1CC[C@@H](OC(C)=O)C1, C9H15NO3, computed (isolated molecules, harmonic)

Frequencies (harmonic, cm-1): 22, 31, 45, 48, 64, 81, 93, 151, 190, 224, 306, 330, 381, 420, 443, 459, 472, 601, 608, 634, 640, 680, 775, 812, 860, 883, 908, 922, 965, 988, 1000, 1007, 1020, 1044, 1056, 1064, 1071, 1110, 1115, 1209, 1219, 1244, 1266, 1278, 1285, 1311, 1327, 1349, 1364, 1387, 1392, 1408, 1414, 1478, 1478, 1480, 1489, 1490, 1495, 1510, 1544, 1743, 1802, 3054, 3059, 3062, 3064, 3069, 3110, 3123, 3126, 3130, 3135, 3137, 3137, 3148, 3181, 3639
Zero-point energy: 6.488 eV
Entropy at 298.15 K (vibrations below 60 cm^-1 counted as 60): 505.0 J/(mol K)
Rotational constants (GHz): 0.980, 0.617, 0.463